## Geometry and vibrations (computed, isolated molecules, Å, at the energy minimum)

### SCCCBr, C3H7BrS

Frequencies (harmonic, cm-1): 51, 181, 207, 275, 320, 448, 592, 688, 723, 846, 908, 985, 1029, 1104, 1149, 1190, 1279, 1296, 1342, 1391, 1470, 1474, 1486, 2699, 3031, 3075, 3084, 3110, 3135, 3176
Zero-point energy: 2.588 eV
Entropy at 298.15 K (vibrations below 60 cm^-1 counted as 60): 351.1 J/(mol K)
Rotational constants (GHz): 4.849, 1.090, 0.993

12
C3H7BrS
S -1.763 0.495 -1.232
C -0.930 0.705 0.367
C -0.011 -0.445 0.753
C 1.081 -0.747 -0.248
Br 2.235 0.796 -0.561
H -0.735 0.882 -1.995
H -0.392 1.649 0.356
H -1.733 0.791 1.097
H -0.603 -1.358 0.857
H 0.435 -0.227 1.726
H 0.676 -1.008 -1.220
H 1.740 -1.534 0.100

### CC(=O)OC[C@H](C#N)CN, C6H10N2O2

Frequencies (harmonic, cm-1): 46, 62, 85, 100, 134, 153, 206, 253, 336, 353, 380, 404, 494, 541, 606, 630, 664, 787, 851, 867, 875, 997, 1002, 1033, 1074, 1087, 1107, 1154, 1223, 1260, 1284, 1311, 1352, 1393, 1401, 1411, 1431, 1480, 1488, 1497, 1503, 1667, 1802, 2289, 3054, 3064, 3068, 3093, 3106, 3143, 3153, 3186, 3512, 3607
Zero-point energy: 4.467 eV
Entropy at 298.15 K (vibrations below 60 cm^-1 counted as 60): 436.3 J/(mol K)
Rotational constants (GHz): 2.636, 0.786, 0.692

20
C6H10N2O2
C 1.469 0.273 -2.757
C 1.277 -0.029 -1.304
O 1.527 -1.077 -0.768
O 0.769 1.043 -0.656
C 0.548 0.903 0.750
C -0.939 0.679 1.018
C -1.153 0.707 2.467
N -1.301 0.679 3.614
C -1.484 -0.646 0.439
N -0.914 -1.865 0.960
H 1.951 -0.570 -3.238
H 2.067 1.174 -2.873
H 0.500 0.458 -3.217
H 0.877 1.836 1.200
H 1.142 0.080 1.140
H -1.497 1.510 0.580
H -1.331 -0.623 -0.640
H -2.561 -0.660 0.605
H 0.063 -1.948 0.716
H -1.012 -1.926 1.965